# Effects of one substituent, computed (gas phase, 298.15 K, from a machine-learned potential, ±0.03 eV)

## Bond dissociation enthalpy

| substituent | molecule | product | bond dissociation enthalpy (eV) |
| --- | --- | --- | --- |
| 2-thienyl | c1csc(-c2ccc(-c3cccs3)o2)c1 | [c]1cc(-c2cccs2)oc1-c1cccs1 + [H] | 5.214 |
| cyclobutyl | c1csc(-c2ccc(C3CCC3)o2)c1 | [c]1cc(-c2cccs2)oc1C1CCC1 + [H] | 5.201 |
| methoxymethyl | COCc1ccc(-c2cccs2)o1 | COCc1[c]cc(-c2cccs2)o1 + [H] | 5.200 |
| 2-hydroxyethyl | OCCc1ccc(-c2cccs2)o1 | OCCc1[c]cc(-c2cccs2)o1 + [H] | 5.211 |
| 4-pyridyl | c1csc(-c2ccc(-c3ccncc3)o2)c1 | [c]1cc(-c2cccs2)oc1-c1ccncc1 + [H] | 5.196 |
| H | c1coc(-c2cccs2)c1 | [c]1coc(-c2cccs2)c1 + [H] | 5.207 |
| oxiranyl | c1csc(-c2ccc(C3CO3)o2)c1 | [c]1cc(-c2cccs2)oc1C1CO1 + [H] | 5.243 |
| cyano | N#Cc1ccc(-c2cccs2)o1 | N#Cc1[c]cc(-c2cccs2)o1 + [H] | 5.250 |

| substituent | molecule | product | bond dissociation enthalpy (eV) |
| --- | --- | --- | --- |
| phenoxy | FC(F)C(Oc1ccccc1)c1ccccc1 | FC(F)C(Oc1ccccc1)c1[c]cccc1 + [H] | 4.906 |
| 2-furyl | FC(F)C(c1ccccc1)c1ccco1 | FC(F)C(c1[c]cccc1)c1ccco1 + [H] | 4.891 |
| cyclopropyl | FC(F)C(c1ccccc1)C1CC1 | FC(F)C(c1[c]cccc1)C1CC1 + [H] | 4.851 |
| H | FC(F)Cc1ccccc1 | FC(F)Cc1[c]cccc1 + [H] | 4.911 |
| carboxy | O=C(O)C(c1ccccc1)C(F)F | O=C(O)C(c1[c]cccc1)C(F)F + [H] | 4.914 |
| 4-cyanophenyl | N#Cc1ccc(C(c2ccccc2)C(F)F)cc1 | N#Cc1ccc(C(c2[c]cccc2)C(F)F)cc1 + [H] | 4.895 |

## Proton affinity

| substituent | molecule | product | proton affinity (eV) |
| --- | --- | --- | --- |
| methylsulfonyl | COCNC(=O)C(N)S(C)(=O)=O | COCNC(=O)C([NH3+])S(C)(=O)=O | 9.194 |
| methylthio | COCNC(=O)C(N)SC | COCNC(=O)C([NH3+])SC | 9.608 |
| benzyl | COCNC(=O)C(N)Cc1ccccc1 | COCNC(=O)C([NH3+])Cc1ccccc1 | 9.752 |
| fluoro | COCNC(=O)C(N)F | COCNC(=O)C([NH3+])F | 9.013 |
| formyl | COCNC(=O)C(N)C=O | COCNC(=O)C([NH3+])C=O | 9.316 |
| cyano | COCNC(=O)C(N)C#N | COCNC(=O)C([NH3+])C#N | 9.048 |
| nitro | COCNC(=O)C(N)[N+](=O)[O-] | COCNC(=O)C([NH3+])[N+](=O)[O-] | 8.927 |
| methoxy | COCNC(=O)C(N)OC | COCNC(=O)C([NH3+])OC | 9.459 |